**Computed conformers (isolated molecules, atoms numbered as in the SMILES, hydrogens last, ±0.4 kJ/mol)**

**C#C[C@H]1C[C@H]1/C=C/O**

| conformer | shape | energy above the lowest (kJ/mol) |
| --- | --- | --- |
| 1 | C4-C5-C6-C7 -144°; C6-C7-O8-H16 1° | 0.0 |
| 2 | C4-C5-C6-C7 -34°; C6-C7-O8-H16 -1° | 2.2 |
| 3 | C4-C5-C6-C7 -31°; C6-C7-O8-H16 -178° | 7.9 |
| 4 | C4-C5-C6-C7 117°; C6-C7-O8-H16 176° | 10.1 |

**C#C[C@H]1C[C@H]1/C=C\O**

| conformer | shape | energy above the lowest (kJ/mol) |
| --- | --- | --- |
| 1 | C4-C5-C6-C7 -58°; C6-C7-O8-H16 2° | 0.0 |
| 2 | C4-C5-C6-C7 139°; C6-C7-O8-H16 -11° | 1.7 |
| 3 | C4-C5-C6-C7 -142°; C6-C7-O8-H16 -179° | 3.1 |
| 4 | C4-C5-C6-C7 24°; C6-C7-O8-H16 34° | 8.3 |

**C#C[C@H]1C[C@@H]1/C=C\O**

| conformer | shape | energy above the lowest (kJ/mol) |
| --- | --- | --- |
| 1 | C4-C5-C6-C7 -129°; C6-C7-O8-H16 0° | 0.0 |
| 2 | C4-C5-C6-C7 53°; C6-C7-O8-H16 0° | 2.0 |
| 3 | C4-C5-C6-C7 -35°; C6-C7-O8-H16 -179° | 11.5 |
| 4 | C4-C5-C6-C7 -142°; C6-C7-O8-H16 179° | 13.8 |
| 5 | C4-C5-C6-C7 76°; C6-C7-O8-H16 -179° | 14.4 |

**C/C=C/COO**

| conformer | shape | energy above the lowest (kJ/mol) |
| --- | --- | --- |
| 1 | C2-C3-C4-O5 -116°; C3-C4-O5-O6 71°; C4-O5-O6-H14 -89° | 0.0 |
| 2 | C2-C3-C4-O5 -118°; C3-C4-O5-O6 -172°; C4-O5-O6-H14 -117° | 3.1 |
| 3 | C2-C3-C4-O5 -124°; C3-C4-O5-O6 66°; C4-O5-O6-H14 123° | 3.4 |
| 4 | C2-C3-C4-O5 117°; C3-C4-O5-O6 178°; C4-O5-O6-H14 -116° | 3.8 |
| 5 | C2-C3-C4-O5 -114°; C3-C4-O5-O6 -70°; C4-O5-O6-H14 114° | 4.2 |

**C[P@](C/C=N\O)NC(=O)c1ocnc1S(=O)(=O)CBr**

| conformer | shape | energy above the lowest (kJ/mol) |
| --- | --- | --- |
| 1 | C1-P2-C3-C4 -45°; P2-C3-C4-N5 -91°; C4-N5-O6-H26 178°; C1-P2-N7-C8 -69°; P2-N7-C8-O9 5°; hydrogen bond O6-H···O17 2.26 Å; hydrogen bond N7-H···O6 1.94 Å | 0.0 |
| 2 | C1-P2-C3-C4 -34°; P2-C3-C4-N5 -91°; C4-N5-O6-H26 176°; C1-P2-N7-C8 -179°; P2-N7-C8-O9 8°; hydrogen bond O6-H···O16 2.16 Å; hydrogen bond N7-H···O17 1.89 Å | 2.1 |
| 3 | C1-P2-C3-C4 78°; P2-C3-C4-N5 -101°; C4-N5-O6-H26 -177°; C1-P2-N7-C8 51°; P2-N7-C8-O9 2°; hydrogen bond N7-H···O16 1.83 Å | 4.1 |
| 4 | C1-P2-C3-C4 -60°; P2-C3-C4-N5 -90°; C4-N5-O6-H26 -180°; C1-P2-N7-C8 -176°; P2-N7-C8-O9 6°; hydrogen bond O6-H···O16 2.08 Å | 5.1 |
| 5 | C1-P2-C3-C4 78°; P2-C3-C4-N5 -101°; C4-N5-O6-H26 -177°; C1-P2-N7-C8 50°; P2-N7-C8-O9 3° | 15.3 |

**O=C1C=CC[C@H]([N+](=O)[O-])C1**

| conformer | shape | energy above the lowest (kJ/mol) |
| --- | --- | --- |
| 1 | C5-C6-N7-O8 -63° | 0.0 |
| 2 | C5-C6-N7-O8 -121° | 1.7 |